# Enthalpies of homolysis, calculated (isolated molecules, 298.15 K, some bonds left out, ±2 kJ/mol)

## CN=C(Cc1ccc(Cl)cc1)C1CCC1

{"bond": "C-H", "radicals_formed": "CN=C(Cc1c[c]c(Cl)cc1)C1CCC1 + hydrogen atom ([H])", "enthalpy_of_homolysis_kj_per_mol": 478.2}
{"bond": "C-H", "radicals_formed": "CN=C(Cc1[c]cc(Cl)cc1)C1CCC1 + hydrogen atom ([H])", "enthalpy_of_homolysis_kj_per_mol": 471.7}
{"bond": "C-H", "radicals_formed": "CN=C(Cc1ccc(Cl)cc1)C1C[CH]C1 + hydrogen atom ([H])", "enthalpy_of_homolysis_kj_per_mol": 418.9}
{"bond": "C-H", "radicals_formed": "CN=C(Cc1ccc(Cl)cc1)C1[CH]CC1 + hydrogen atom ([H])", "enthalpy_of_homolysis_kj_per_mol": 415.3}
{"bond": "C-Cl", "radicals_formed": "CN=C(Cc1cc[c]cc1)C1CCC1 + chlorine atom ([Cl])", "enthalpy_of_homolysis_kj_per_mol": 406.5}
{"bond": "C-C", "radicals_formed": "[CH2]C(=NC)C1CCC1 + Clc1cc[c]cc1", "enthalpy_of_homolysis_kj_per_mol": 391.4}
{"bond": "C-C", "radicals_formed": "CN=[C]Cc1ccc(Cl)cc1 + [CH]1CCC1", "enthalpy_of_homolysis_kj_per_mol": 369.2}
{"bond": "C-H", "radicals_formed": "[CH2]N=C(Cc1ccc(Cl)cc1)C1CCC1 + hydrogen atom ([H])", "enthalpy_of_homolysis_kj_per_mol": 366.7}
{"bond": "C-H", "radicals_formed": "CN=C(Cc1ccc(Cl)cc1)[C]1CCC1 + hydrogen atom ([H])", "enthalpy_of_homolysis_kj_per_mol": 364.9}
{"bond": "C-H", "radicals_formed": "CN=C([CH]c1ccc(Cl)cc1)C1CCC1 + hydrogen atom ([H])", "enthalpy_of_homolysis_kj_per_mol": 346.8}
{"bond": "C-C", "radicals_formed": "CN=[C]C1CCC1 + [CH2]c1ccc(Cl)cc1", "enthalpy_of_homolysis_kj_per_mol": 308.3}
{"bond": "C-N", "radicals_formed": "methyl radical ([CH3]) + [N]=C(Cc1ccc(Cl)cc1)C1CCC1", "enthalpy_of_homolysis_kj_per_mol": 298.0}

## CN=C(Cc1ccc(Cl)cc1)S(C)=O

{"bond": "C-H", "radicals_formed": "CN=C(Cc1c[c]c(Cl)cc1)S(C)=O + hydrogen atom ([H])", "enthalpy_of_homolysis_kj_per_mol": 478.4}
{"bond": "C-H", "radicals_formed": "CN=C(Cc1[c]cc(Cl)cc1)S(C)=O + hydrogen atom ([H])", "enthalpy_of_homolysis_kj_per_mol": 470.0}
{"bond": "C-H", "radicals_formed": "[CH2]S(=O)C(Cc1ccc(Cl)cc1)=NC + hydrogen atom ([H])", "enthalpy_of_homolysis_kj_per_mol": 418.7}
{"bond": "C-Cl", "radicals_formed": "CN=C(Cc1cc[c]cc1)S(C)=O + chlorine atom ([Cl])", "enthalpy_of_homolysis_kj_per_mol": 406.0}
{"bond": "C-C", "radicals_formed": "[CH2]C(=NC)S(C)=O + Clc1cc[c]cc1", "enthalpy_of_homolysis_kj_per_mol": 389.5}
{"bond": "C-H", "radicals_formed": "[CH2]N=C(Cc1ccc(Cl)cc1)S(C)=O + hydrogen atom ([H])", "enthalpy_of_homolysis_kj_per_mol": 364.8}
{"bond": "C-H", "radicals_formed": "CN=C([CH]c1ccc(Cl)cc1)S(C)=O + hydrogen atom ([H])", "enthalpy_of_homolysis_kj_per_mol": 347.3}
{"bond": "C-C", "radicals_formed": "CN=[C]S(C)=O + [CH2]c1ccc(Cl)cc1", "enthalpy_of_homolysis_kj_per_mol": 318.3}
{"bond": "C-S", "radicals_formed": "CN=C(Cc1ccc(Cl)cc1)[S]=O + methyl radical ([CH3])", "enthalpy_of_homolysis_kj_per_mol": 218.0}
{"bond": "C-S", "radicals_formed": "CN=[C]Cc1ccc(Cl)cc1 + C[S]=O", "enthalpy_of_homolysis_kj_per_mol": 212.9}

## CN=C(Cc1ccc(N)cc1)c1ccc(F)cc1

{"bond": "C-F", "radicals_formed": "CN=C(Cc1ccc(N)cc1)c1cc[c]cc1 + fluorine atom ([F])", "enthalpy_of_homolysis_kj_per_mol": 530.8}
{"bond": "C-H", "radicals_formed": "CN=C(Cc1ccc(N)cc1)c1c[c]c(F)cc1 + hydrogen atom ([H])", "enthalpy_of_homolysis_kj_per_mol": 480.1}
{"bond": "C-H", "radicals_formed": "CN=C(Cc1c[c]c(N)cc1)c1ccc(F)cc1 + hydrogen atom ([H])", "enthalpy_of_homolysis_kj_per_mol": 473.2}
{"bond": "C-H", "radicals_formed": "CN=C(Cc1[c]cc(N)cc1)c1ccc(F)cc1 + hydrogen atom ([H])", "enthalpy_of_homolysis_kj_per_mol": 470.0}
{"bond": "C-H", "radicals_formed": "CN=C(Cc1ccc(N)cc1)c1[c]cc(F)cc1 + hydrogen atom ([H])", "enthalpy_of_homolysis_kj_per_mol": 468.5}
{"bond": "C-N", "radicals_formed": "CN=C(Cc1cc[c]cc1)c1ccc(F)cc1 + amino radical ([NH2])", "enthalpy_of_homolysis_kj_per_mol": 436.3}
{"bond": "C-C", "radicals_formed": "CN=[C]Cc1ccc(N)cc1 + Fc1cc[c]cc1", "enthalpy_of_homolysis_kj_per_mol": 429.9}
{"bond": "C-C", "radicals_formed": "[CH2]C(=NC)c1ccc(F)cc1 + Nc1cc[c]cc1", "enthalpy_of_homolysis_kj_per_mol": 393.0}
{"bond": "N-H", "radicals_formed": "CN=C(Cc1ccc([NH])cc1)c1ccc(F)cc1 + hydrogen atom ([H])", "enthalpy_of_homolysis_kj_per_mol": 378.8}
{"bond": "C-H", "radicals_formed": "[CH2]N=C(Cc1ccc(N)cc1)c1ccc(F)cc1 + hydrogen atom ([H])", "enthalpy_of_homolysis_kj_per_mol": 349.3}
{"bond": "C-H", "radicals_formed": "CN=C([CH]c1ccc(N)cc1)c1ccc(F)cc1 + hydrogen atom ([H])", "enthalpy_of_homolysis_kj_per_mol": 347.8}
{"bond": "C-C", "radicals_formed": "CN=[C]c1ccc(F)cc1 + [CH2]c1ccc(N)cc1", "enthalpy_of_homolysis_kj_per_mol": 307.5}
{"bond": "C-N", "radicals_formed": "methyl radical ([CH3]) + [N]=C(Cc1ccc(N)cc1)c1ccc(F)cc1", "enthalpy_of_homolysis_kj_per_mol": 305.8}

## CN=C(Cc1ccc(OC)cc1)OC

{"bond": "C-H", "radicals_formed": "CN=C(Cc1c[c]c(OC)cc1)OC + hydrogen atom ([H])", "enthalpy_of_homolysis_kj_per_mol": 470.5}
{"bond": "C-H", "radicals_formed": "CN=C(Cc1[c]cc(OC)cc1)OC + hydrogen atom ([H])", "enthalpy_of_homolysis_kj_per_mol": 470.4}
{"bond": "C-O", "radicals_formed": "CN=C(Cc1cc[c]cc1)OC + methoxy radical (C[O])", "enthalpy_of_homolysis_kj_per_mol": 426.0}
{"bond": "C-H", "radicals_formed": "[CH2]OC(Cc1ccc(OC)cc1)=NC + hydrogen atom ([H])", "enthalpy_of_homolysis_kj_per_mol": 413.7}
{"bond": "C-H", "radicals_formed": "[CH2]Oc1ccc(CC(=NC)OC)cc1 + hydrogen atom ([H])", "enthalpy_of_homolysis_kj_per_mol": 408.4}
{"bond": "C-C", "radicals_formed": "[CH2]C(=NC)OC + COc1cc[c]cc1", "enthalpy_of_homolysis_kj_per_mol": 403.8}
{"bond": "C-O", "radicals_formed": "CN=[C]Cc1ccc(OC)cc1 + methoxy radical (C[O])", "enthalpy_of_homolysis_kj_per_mol": 400.9}
{"bond": "C-H", "radicals_formed": "[CH2]N=C(Cc1ccc(OC)cc1)OC + hydrogen atom ([H])", "enthalpy_of_homolysis_kj_per_mol": 374.0}
{"bond": "C-H", "radicals_formed": "CN=C([CH]c1ccc(OC)cc1)OC + hydrogen atom ([H])", "enthalpy_of_homolysis_kj_per_mol": 351.8}
{"bond": "C-C", "radicals_formed": "CN=[C]OC + [CH2]c1ccc(OC)cc1", "enthalpy_of_homolysis_kj_per_mol": 338.0}
{"bond": "C-N", "radicals_formed": "methyl radical ([CH3]) + COC(=[N])Cc1ccc(OC)cc1", "enthalpy_of_homolysis_kj_per_mol": 329.5}
{"bond": "C-O", "radicals_formed": "CN=C([O])Cc1ccc(OC)cc1 + methyl radical ([CH3])", "enthalpy_of_homolysis_kj_per_mol": 295.6}
{"bond": "C-O", "radicals_formed": "CN=C(Cc1ccc([O])cc1)OC + methyl radical ([CH3])", "enthalpy_of_homolysis_kj_per_mol": 268.4}

## CN=C(Cc1ccccc1)CC1CO1

{"bond": "C-H", "radicals_formed": "CN=C(Cc1cc[c]cc1)CC1CO1 + hydrogen atom ([H])", "enthalpy_of_homolysis_kj_per_mol": 472.6}
{"bond": "C-H", "radicals_formed": "CN=C(Cc1[c]cccc1)CC1CO1 + hydrogen atom ([H])", "enthalpy_of_homolysis_kj_per_mol": 471.3}
{"bond": "C-H", "radicals_formed": "CN=C(Cc1c[c]ccc1)CC1CO1 + hydrogen atom ([H])", "enthalpy_of_homolysis_kj_per_mol": 471.3}
{"bond": "C-H", "radicals_formed": "CN=C(Cc1ccccc1)CC1[CH]O1 + hydrogen atom ([H])", "enthalpy_of_homolysis_kj_per_mol": 436.6}
{"bond": "C-H", "radicals_formed": "CN=C(C[C]1CO1)Cc1ccccc1 + hydrogen atom ([H])", "enthalpy_of_homolysis_kj_per_mol": 428.6}
{"bond": "C-C", "radicals_formed": "[CH2]C(CC1CO1)=NC + phenyl radical ([c]1ccccc1)", "enthalpy_of_homolysis_kj_per_mol": 390.8}
{"bond": "C-H", "radicals_formed": "CN=C([CH]C1CO1)Cc1ccccc1 + hydrogen atom ([H])", "enthalpy_of_homolysis_kj_per_mol": 374.0}
{"bond": "C-H", "radicals_formed": "[CH2]N=C(Cc1ccccc1)CC1CO1 + hydrogen atom ([H])", "enthalpy_of_homolysis_kj_per_mol": 366.1}
{"bond": "C-H", "radicals_formed": "CN=C([CH]c1ccccc1)CC1CO1 + hydrogen atom ([H])", "enthalpy_of_homolysis_kj_per_mol": 363.6}
{"bond": "C-C", "radicals_formed": "[CH2]C(Cc1ccccc1)=NC + [CH]1CO1", "enthalpy_of_homolysis_kj_per_mol": 363.4}
{"bond": "C-C", "radicals_formed": "CN=[C]Cc1ccccc1 + [CH2]C1CO1", "enthalpy_of_homolysis_kj_per_mol": 360.2}
{"bond": "C-C", "radicals_formed": "CN=[C]CC1CO1 + benzyl radical ([CH2]c1ccccc1)", "enthalpy_of_homolysis_kj_per_mol": 316.7}
{"bond": "C-N", "radicals_formed": "methyl radical ([CH3]) + [N]=C(Cc1ccccc1)CC1CO1", "enthalpy_of_homolysis_kj_per_mol": 299.8}

## CN=C(Cc1ccco1)c1ccc([N+](=O)[O-])cc1

{"bond": "C-H", "radicals_formed": "CN=C(Cc1[c]cco1)c1ccc([N+](=O)[O-])cc1 + hydrogen atom ([H])", "enthalpy_of_homolysis_kj_per_mol": 504.7}
{"bond": "C-H", "radicals_formed": "CN=C(Cc1c[c]co1)c1ccc([N+](=O)[O-])cc1 + hydrogen atom ([H])", "enthalpy_of_homolysis_kj_per_mol": 502.6}
{"bond": "C-H", "radicals_formed": "CN=C(Cc1cc[c]o1)c1ccc([N+](=O)[O-])cc1 + hydrogen atom ([H])", "enthalpy_of_homolysis_kj_per_mol": 502.3}
{"bond": "C-H", "radicals_formed": "CN=C(Cc1ccco1)c1c[c]c([N+](=O)[O-])cc1 + hydrogen atom ([H])", "enthalpy_of_homolysis_kj_per_mol": 482.4}
{"bond": "C-H", "radicals_formed": "CN=C(Cc1ccco1)c1[c]cc([N+](=O)[O-])cc1 + hydrogen atom ([H])", "enthalpy_of_homolysis_kj_per_mol": 470.6}
{"bond": "C-C", "radicals_formed": "CN=[C]Cc1ccco1 + O=[N+]([O-])c1cc[c]cc1", "enthalpy_of_homolysis_kj_per_mol": 430.7}
{"bond": "C-C", "radicals_formed": "[CH2]C(=NC)c1ccc([N+](=O)[O-])cc1 + [c]1ccco1", "enthalpy_of_homolysis_kj_per_mol": 426.0}
{"bond": "C-H", "radicals_formed": "[CH2]N=C(Cc1ccco1)c1ccc([N+](=O)[O-])cc1 + hydrogen atom ([H])", "enthalpy_of_homolysis_kj_per_mol": 346.4}
{"bond": "C-H", "radicals_formed": "CN=C([CH]c1ccco1)c1ccc([N+](=O)[O-])cc1 + hydrogen atom ([H])", "enthalpy_of_homolysis_kj_per_mol": 338.1}
{"bond": "C-N", "radicals_formed": "methyl radical ([CH3]) + [N]=C(Cc1ccco1)c1ccc([N+](=O)[O-])cc1", "enthalpy_of_homolysis_kj_per_mol": 313.0}
{"bond": "C-C", "radicals_formed": "CN=[C]c1ccc([N+](=O)[O-])cc1 + [CH2]c1ccco1", "enthalpy_of_homolysis_kj_per_mol": 299.3}

## CN=C(Cc1cccs1)C(=O)O

{"bond": "C-H", "radicals_formed": "CN=C(Cc1cc[c]s1)C(=O)O + hydrogen atom ([H])", "enthalpy_of_homolysis_kj_per_mol": 493.0}
{"bond": "C-H", "radicals_formed": "CN=C(Cc1[c]ccs1)C(=O)O + hydrogen atom ([H])", "enthalpy_of_homolysis_kj_per_mol": 484.7}
{"bond": "C-H", "radicals_formed": "CN=C(Cc1c[c]cs1)C(=O)O + hydrogen atom ([H])", "enthalpy_of_homolysis_kj_per_mol": 483.4}
{"bond": "C-O", "radicals_formed": "CN=C([C]=O)Cc1cccs1 + hydroxyl radical ([OH])", "enthalpy_of_homolysis_kj_per_mol": 463.2}
{"bond": "C-C", "radicals_formed": "[CH2]C(=NC)C(=O)O + [c]1cccs1", "enthalpy_of_homolysis_kj_per_mol": 405.5}
{"bond": "C-C", "radicals_formed": "CN=[C]Cc1cccs1 + O=[C]O", "enthalpy_of_homolysis_kj_per_mol": 380.4}
{"bond": "C-H", "radicals_formed": "[CH2]N=C(Cc1cccs1)C(=O)O + hydrogen atom ([H])", "enthalpy_of_homolysis_kj_per_mol": 360.8}
{"bond": "C-H", "radicals_formed": "CN=C([CH]c1cccs1)C(=O)O + hydrogen atom ([H])", "enthalpy_of_homolysis_kj_per_mol": 350.2}
{"bond": "C-N", "radicals_formed": "methyl radical ([CH3]) + [N]=C(Cc1cccs1)C(=O)O", "enthalpy_of_homolysis_kj_per_mol": 327.4}
{"bond": "C-C", "radicals_formed": "CN=[C]C(=O)O + [CH2]c1cccs1", "enthalpy_of_homolysis_kj_per_mol": 322.8}

## CN=C(Cc1cccs1)C(F)(F)F

{"bond": "C-F", "radicals_formed": "CN=C(Cc1cccs1)[C](F)F + fluorine atom ([F])", "enthalpy_of_homolysis_kj_per_mol": 494.3}
{"bond": "C-H", "radicals_formed": "CN=C(Cc1cc[c]s1)C(F)(F)F + hydrogen atom ([H])", "enthalpy_of_homolysis_kj_per_mol": 493.1}
{"bond": "C-H", "radicals_formed": "CN=C(Cc1[c]ccs1)C(F)(F)F + hydrogen atom ([H])", "enthalpy_of_homolysis_kj_per_mol": 483.8}
{"bond": "C-H", "radicals_formed": "CN=C(Cc1c[c]cs1)C(F)(F)F + hydrogen atom ([H])", "enthalpy_of_homolysis_kj_per_mol": 483.3}
{"bond": "C-C", "radicals_formed": "[CH2]C(=NC)C(F)(F)F + [c]1cccs1", "enthalpy_of_homolysis_kj_per_mol": 407.1}
{"bond": "C-C", "radicals_formed": "CN=[C]Cc1cccs1 + F[C](F)F", "enthalpy_of_homolysis_kj_per_mol": 384.2}
{"bond": "C-H", "radicals_formed": "[CH2]N=C(Cc1cccs1)C(F)(F)F + hydrogen atom ([H])", "enthalpy_of_homolysis_kj_per_mol": 366.7}
{"bond": "C-H", "radicals_formed": "CN=C([CH]c1cccs1)C(F)(F)F + hydrogen atom ([H])", "enthalpy_of_homolysis_kj_per_mol": 348.1}
{"bond": "C-N", "radicals_formed": "methyl radical ([CH3]) + [N]=C(Cc1cccs1)C(F)(F)F", "enthalpy_of_homolysis_kj_per_mol": 318.5}
{"bond": "C-C", "radicals_formed": "CN=[C]C(F)(F)F + [CH2]c1cccs1", "enthalpy_of_homolysis_kj_per_mol": 311.9}